Calculated reaction enthalpies from bond strengths (gas phase, 298.15 K, bond dissociation enthalpies in kJ/mol, ±2 kJ/mol)

C=CCCOOC(C)=O + S -> CC(=O)OS + C=CCCO: ΔH -166.4 kJ/mol
  broken: O-O in C=CCCOOC(C)=O 152.3, S-H in S 380.5
  formed: O-S in CC(=O)OS 255.4, O-H in C=CCCO 443.8